## Enthalpies of isomers, computed (isolated molecules, 298.15 K, ±0.011 eV)

### C14H21N5O2

isomer,enthalpy above the lowest of these (eV)
C[C@@H](O)c1nnnn1[C@H](CN)CCc1ccc(CO)cc1,0.000
C[C@@H](O)c1nnnn1[C@@H](CN)CCc1ccc(CO)cc1,0.067

### C6H11NO4S

isomer,enthalpy above the lowest of these (eV)
CS(=O)(=O)[C@@H]1C[C@@H](CN)OC1=O,0.000
CS(=O)(=O)[C@@H]1C[C@H](CN)OC1=O,0.066